# Reaction enthalpies from bond strengths (calculated, isolated molecules, 298.15 K, bond dissociation enthalpies in kJ/mol, machine-learned potential, ±2 kJ/mol)

O=CC1CC(=O)N(CO)C1 + hydrogen chloride (Cl) → O=CC1CC(=O)N(CCl)C1 + water (O); broken C-O in O=CC1CC(=O)N(CO)C1 382.1, Cl-H in hydrogen chloride (Cl) 431.1; formed C-Cl in O=CC1CC(=O)N(CCl)C1 327.5, O-H in water (O) 496.4; ΔH 813.2 - 823.9 = -10.7 kJ/mol